Bonds broken and formed (calculated, isolated molecules, 298.15 K, bond dissociation enthalpies in kcal/mol, ±0.5 kcal/mol):

CN(C)CC(O)C1CC1 + CCl → CN(C)CC(C)(O)C1CC1 + Cl
Broken: C-H in CN(C)CC(O)C1CC1 91.0, C-Cl in CCl 83.6
Formed: C-C in CN(C)CC(C)(O)C1CC1 82.0, H-Cl in Cl 103.0
ΔH = 174.6 - 185.0 = -10.4 kcal/mol